Enthalpies of isomers, computed (isolated molecules, 298.15 K)

C7H7F3O4 (±0.2 kcal/mol)

isomer: enthalpy above the lowest of these (kcal/mol)
CC(=O)O[C@H]1C[C@H](C(F)(F)F)OC1=O: 0.0
CC(=O)O[C@H]1C[C@@H](C(F)(F)F)OC1=O: 0.7

C6H8F3NO4 (±0.2 kcal/mol)

COC/C=N\OC(=O)COC(F)(F)F: 0.0
COC/C=N/OC(=O)COC(F)(F)F: 1.0

C6H10O2S (±0.4 kcal/mol)

COCC(=O)/C=C/CS: 0.0
CC#CC(O)(O)CSC: 5.0

C15H16N2 (±0.3 kcal/mol)

Nc1ccc([C@H]2C[N@]2Cc2ccccc2)cc1: 0.0
Nc1ccc([C@H]2C[N@@]2Cc2ccccc2)cc1: 1.5

C2H2N4O2 (±0.18 kcal/mol)

[N-]=[N+]=N/C=C/[N+](=O)[O-]: 0.0
[N-]=[N+]=N/C=C\[N+](=O)[O-]: 3.8

C13H16FNO5 (±0.3 kcal/mol)

CC(=O)[C@H]1CCO[C@@](F)(C(=O)c2ocnc2CCO)C1: 0.0
CC(=O)[C@H]1CCO[C@](F)(C(=O)c2ocnc2CCO)C1: 1.6